# Computed bond strengths (isolated molecules, 298.15 K, machine-learned potential, ±2 kJ/mol)

## CC(C)(C)CC(Br)c1ccc(C#N)cc1

bond	radicals formed	bond dissociation enthalpy (kJ/mol)
C-Br	CC(C)(C)C[CH]c1ccc(C#N)cc1 + bromine atom, [Br]	235.8
C-C	[CH2]C(C)(C)C + N#Cc1ccc([CH]Br)cc1	321.0
C-C	tert-butyl radical, C[C](C)C + [CH2]C(Br)c1ccc(C#N)cc1	351.0
C-C	methyl radical, [CH3] + C[C](C)CC(Br)c1ccc(C#N)cc1	355.0
C-H	CC(C)(C)C[C](Br)c1ccc(C#N)cc1 + hydrogen atom, [H]	358.5
C-H	CC(C)(C)[CH]C(Br)c1ccc(C#N)cc1 + hydrogen atom, [H]	401.6
C-C	CC(C)(C)C[CH]Br + N#Cc1cc[c]cc1	420.0
C-H	[CH2]C(C)(C)CC(Br)c1ccc(C#N)cc1 + hydrogen atom, [H]	425.1
C-H	CC(C)(C)CC(Br)c1[c]cc(C#N)cc1 + hydrogen atom, [H]	475.3
C-H	CC(C)(C)CC(Br)c1c[c]c(C#N)cc1 + hydrogen atom, [H]	479.6
C-C	CC(C)(C)CC(Br)c1cc[c]cc1 + [C]#N	559.6

## CC(C)(C)CC(Br)c1cccs1

bond	radicals formed	bond dissociation enthalpy (kJ/mol)
C-Br	CC(C)(C)C[CH]c1cccs1 + bromine atom, [Br]	227.4
C-C	[CH2]C(C)(C)C + Br[CH]c1cccs1	314.9
C-H	CC(C)(C)C[C](Br)c1cccs1 + hydrogen atom, [H]	347.1
C-C	tert-butyl radical, C[C](C)C + [CH2]C(Br)c1cccs1	351.1
C-C	methyl radical, [CH3] + C[C](C)CC(Br)c1cccs1	355.3
C-H	CC(C)(C)[CH]C(Br)c1cccs1 + hydrogen atom, [H]	403.0
C-H	[CH2]C(C)(C)CC(Br)c1cccs1 + hydrogen atom, [H]	426.5
C-C	CC(C)(C)C[CH]Br + [c]1cccs1	439.7
C-H	CC(C)(C)CC(Br)c1c[c]cs1 + hydrogen atom, [H]	483.9
C-H	CC(C)(C)CC(Br)c1[c]ccs1 + hydrogen atom, [H]	484.1
C-H	CC(C)(C)CC(Br)c1cc[c]s1 + hydrogen atom, [H]	492.1

## CC(C)Br

bond	radicals formed	bond dissociation enthalpy (kJ/mol)
C-Br	isopropyl radical, C[CH]C + bromine atom, [Br]	297.8
C-C	methyl radical, [CH3] + C[CH]Br	374.6
C-H	C[C](C)Br + hydrogen atom, [H]	406.8
C-H	[CH2]C(C)Br + hydrogen atom, [H]	417.1

## CC(C)C(C)Br

bond	radicals formed	bond dissociation enthalpy (kJ/mol)
C-Br	C[CH]C(C)C + bromine atom, [Br]	299.1
C-C	methyl radical, [CH3] + C[CH]C(C)Br	354.5
C-C	isopropyl radical, C[CH]C + C[CH]Br	364.9
C-C	CC(C)[CH]Br + methyl radical, [CH3]	373.6
C-H	C[C](C)C(C)Br + hydrogen atom, [H]	387.5
C-H	C[C](Br)C(C)C + hydrogen atom, [H]	405.7
C-H	[CH2]C(Br)C(C)C + hydrogen atom, [H]	417.4
C-H	[CH2]C(C)C(C)Br + hydrogen atom, [H]	426.8